Torsional profiles, calculated (gas phase, the rest relaxed at each angle, atoms numbered as in the SMILES, hydrogens last, from a machine-learned potential, ±0.4 kJ/mol)

**O=[N+]([O-])c1ccc([C@@H]2C=CCCC2)cc1**

O1-N2-C4-C5 angle (degrees): relative energy (kJ/mol)
0: 0
30: 4
60: 16
90: 24
120: 16
150: 4
180: 0
210: 4
240: 16
270: 24
300: 16
330: 4

**CS(=O)(=O)c1cc(=O)[nH]c(=O)[nH]1**

C1-S2-C5-C6 angle (degrees): relative energy (kJ/mol)
0: 12
30: 9
60: 3
90: 0
120: 6
150: 21
180: 30
210: 21
240: 6
270: 0
300: 3
330: 9

**N#Cc1ccc(/C=C/Cl)cc1**

C5-C6-C7-C8 angle (degrees): relative energy (kJ/mol)
0: 0
30: 1
60: 7
90: 13
120: 7
150: 1
180: 0
210: 1
240: 7
270: 13
300: 7
330: 1

**NC(=O)[C@@H]1C=N1**

N1-C2-C4-C5 angle (degrees): relative energy (kJ/mol)
0: 9
30: 0
60: 2
90: 10
120: 17
150: 13
180: 6
210: 6
240: 15
270: 27
300: 30
330: 22

**FC(F)(F)CS**

F1-C2-C5-S6 angle (degrees): relative energy (kJ/mol)
0: 18
30: 9
60: 0
90: 8
120: 18
150: 9
180: 0
210: 9
240: 18
270: 8
300: 0
330: 9